# Calculated geometry (isolated molecules, Å, at the energy minimum)

23
C9H11NO2
H -1.3316 -3.1184 2.1288
C -1.6709 -1.4986 0.7636
C -0.2160 0.5132 0.3107
C 2.7796 1.2107 -0.9884
H -1.2339 -3.5547 0.4323
H -1.0500 1.1110 0.6936
H -0.0672 -0.8299 1.9824
C -0.3007 -0.8726 0.9146
H 0.8109 2.0275 -2.5395
N 3.6544 0.5677 -1.3874
C 1.0533 1.2377 0.7299
H 1.9622 2.9717 -0.2207
O -2.6180 -0.8636 0.3544
H -0.2035 2.7607 -1.2941
H -1.2156 0.5340 -1.6322
O 1.5402 1.2536 1.8274
C 1.6315 1.9745 -0.5029
H -2.8259 -3.2513 1.1607
H 0.3809 -0.2196 -1.6304
C -0.2147 0.5973 -1.2150
C 0.4736 1.9341 -1.5109
C -1.7842 -2.9478 1.1525
H 0.4455 -1.5373 0.4704

Structure: CC(=O)C[C@@H]1CC[C@H](C#N)C1=O

27
C9H15O2P
H 0.2702 -1.3245 1.3753
C 0.5403 -2.1093 -2.5254
O -1.3872 0.3506 -0.9326
H -2.1967 2.1554 0.3883
H 0.0451 -4.2207 0.1944
H 2.2877 3.2655 1.1211
C -0.0412 -2.7198 -1.2857
H -1.6263 -2.5752 0.1437
H 1.7000 1.6399 2.3368
C -0.0288 -0.4486 0.8146
P 0.2121 2.3047 0.2025
C 1.2207 3.4606 1.2374
H 1.4185 -2.6573 -2.8590
C 0.5138 0.7452 1.1427
H 1.3598 -4.2836 -1.1047
H -1.4952 2.7071 1.9316
H 0.8217 -1.0690 -2.3514
H -2.0471 -1.9726 -1.4755
H 0.9536 3.4755 2.2978
C 0.4829 -3.7978 -0.6995
H -1.6210 3.8204 0.5558
C -0.9323 -0.6041 -0.3142
C -1.2577 -2.0289 -0.7259
H -0.1970 -2.1038 -3.3297
O 1.4023 0.7429 2.1679
C -1.4410 2.7852 0.8463
H 1.0425 4.4622 0.8471

Structure: C=C(C)CC(=O)/C=C(/O)P(C)C

27
C10H13F3Si
H -1.1411 0.4640 -2.2212
C 1.1329 0.4081 0.2801
H -1.0637 0.1430 2.7208
C 1.9748 1.6322 -1.6240
H -2.6926 -0.5118 2.5695
F 4.0322 2.5037 0.0087
H 2.7609 2.2078 -2.0904
C -0.2217 0.6452 -1.6790
Si -1.4171 -0.8490 0.4759
F 4.3120 0.3762 0.1471
C 0.7870 1.3801 -2.2957
C 2.1407 1.1430 -0.3322
C -0.7368 -2.5360 0.8953
H 0.1292 -2.4586 1.5547
H -3.3032 -0.0338 -0.9200
F 3.2748 1.4234 1.7125
H 1.2932 0.0449 1.2878
H 0.6465 1.7576 -3.2986
C -1.9114 0.0380 2.0421
H -1.4872 -3.1449 1.4021
H -3.6688 -1.5955 -0.1929
C -2.8818 -1.0083 -0.6689
C 3.4379 1.3663 0.3858
H -2.6121 -1.5110 -1.5987
H -0.4226 -3.0659 -0.0045
H -2.2896 1.0375 1.8252
C -0.0725 0.1436 -0.3814

Structure: C[Si](C)(C)c1cccc(C(F)(F)F)c1

21
C7H9FN2OS
O -0.4198 1.1368 1.4821
N 0.7340 -2.1682 0.9293
H -2.1660 1.3243 -0.7225
H -1.8735 0.4035 -2.2087
H 0.5423 1.9937 -3.2364
C -0.0969 1.2496 -1.3222
H 0.5243 -0.7516 -0.8439
H 0.1643 2.1477 -0.7623
N 0.2174 0.1253 -0.4539
F 0.6225 -2.9999 4.5683
C 0.3307 -1.1026 1.5985
C 0.7540 1.1555 -2.5754
H -1.8222 2.1715 -2.2354
H 1.8147 1.1653 -2.3310
C 0.5840 -2.4825 3.3530
C 0.2218 -1.2193 3.0050
H -0.0939 -0.4346 3.6703
C -1.5848 1.2892 -1.6415
C 0.0013 0.1657 0.8722
H 0.5311 0.2363 -3.1205
S 1.0149 -3.4058 1.9751

Structure: CC(C)NC(=O)c1cc(F)sn1

31
C13H15NO2
H 0.4152 2.7183 -1.5094
C 2.8083 2.2343 1.4766
O -0.7457 -4.7628 -1.5126
C -2.1747 -0.7349 0.5837
H -2.4907 -4.5797 -0.4792
C -0.2748 -0.6568 -0.9741
H 0.6513 -2.4976 -0.3665
H -2.5432 -0.5785 1.5963
H 3.4732 2.1007 2.3183
C 3.2520 2.8966 0.3360
N -1.4063 -2.8112 -0.5407
H -0.9669 -0.3106 -1.7481
H 1.1681 1.2383 2.4313
C 1.0858 2.5791 -0.6709
C -2.3555 -2.2059 0.2862
C -1.5636 -4.1535 -0.8650
C 0.6309 1.9115 0.4646
H 0.7061 -0.2387 -1.2006
C -0.7694 -0.1888 0.3838
C -0.7568 1.3348 0.5283
H 0.0274 -2.5402 -2.0025
H -1.3752 1.7686 -0.2621
C 1.5085 1.7477 1.5380
C 2.3867 3.0701 -0.7371
H -0.1100 -0.6091 1.1514
H 4.2623 3.2769 0.2874
C -0.1724 -2.1655 -1.0019
H -2.8643 -0.2099 -0.0855
O -3.3048 -2.8221 0.7198
H -1.2232 1.6014 1.4798
H 2.7216 3.5875 -1.6253

Structure: O=CN1CC[C@@H](Cc2ccccc2)CC1=O